Calculated electron affinities of radicals (isolated molecules, 298.15 K, ±0.02 eV)

radical	anion	electron affinity (eV)
CN(C)COC(=N)C[S]	CN(C)COC(=N)C[S-]	2.509
COC(=N)CB([O])O	COC(=N)CB([O-])O	3.490
COC(=N)[CH]C(=O)O	COC(=N)[CH-]C(=O)O	2.574
COC(=N)CC([O])=O	COC(=N)CC(=O)[O-]	3.895